# Isomers (calculated, gas phase, 298.15 K)

## C9H8FN7O3S (±0.3 kcal/mol)

isomer: relative enthalpy (kcal/mol)
- COC(=O)n1nc(SC)c(/C(O)=N/c2cnnnc2F)n1: 0.0
- COC(=O)n1nc(SC)c(/C(O)=N\c2cnnnc2F)n1: 1.4

## C8H13BrO2 (±0.5 kcal/mol)

- CC(C)(C)[C@@H]1C(=O)OC[C@H]1Br: 0.0
- C=C(C)[C@@H](Br)CCOC(C)=O: 11.1
- CC(C)(C)COC(=O)/C=C/Br: 13.7
- CC(C)(C)CC(=O)C(=O)CBr: 14.6
- O=C(O)[C@@H](Br)CCC1CCC1: 15.6
- C=CC[C@@H](Br)CCC(=O)OC: 15.8
- CC(=O)O[C@@H](Br)CC1CCC1: 18.8
- CC(=O)C[C@@H](Br)CC[C@H]1CO1: 35.3

## C13H15F3O (±0.3 kcal/mol)

- CC(C)/C=C(\O)Cc1ccc(C(F)(F)F)cc1: 0.0
- CC(C)/C=C(/O)Cc1ccc(C(F)(F)F)cc1: 1.1

## C18H27NO2S (±0.9 kcal/mol)

- CC[C@@]12[C@@H](Cc3cc(O)cc(O)c3)CCC[C@H]1CS[C@@H]2CN: 0.0
- CS(=O)(=O)[C@@]12NCC[C@@H]1CCC[C@@H]2CCCc1ccccc1: 7.7
- C=C[C@@H](c1ccccc1)[C@]1(OC)C[C@](SC)(C(C)C)OCN1: 33.7
- C#C[C@@](O)(CN(C=C)[C@@H]1C[C@H]2CCOC[C@H]2C1)[C@H]1CCCS1: 72.7

## C6H9NO (±0.4 kcal/mol)

- C=CC/C=N/C(C)=O: 0.0
- C#CC/N=C/CCO: 36.6
- C#C[C@@H]1C[N@]1CCO: 53.6

## C11H13F3N2 (±0.3 kcal/mol)

- CN(/C=C\N)Cc1ccc(C(F)(F)F)cc1: 0.0
- CN(/C=C/N)Cc1ccc(C(F)(F)F)cc1: 2.1